Reaction energies, calculated (gas phase, 298.15 K, ±4 kJ/mol)

| reaction | type | reaction enthalpy (kJ/mol) | ΔG (kJ/mol) |
| --- | --- | --- | --- |
| CC(=O)NCCC(C=O)Cc1ccccc1 + O -> CC(=O)O + NCCC(C=O)Cc1ccccc1 | hydrolysis of the C(=O)-N bond | 29.1 | 21.9 |
| CC(=O)NCCC(C=O)Cc1ccccc1 + ClCl -> CC(=O)NCCC(C=O)Cc1cccc(Cl)c1 + Cl | chlorination of the aromatic ring | -121.4 | -116.1 |
| CC(=O)NCCC(C=O)Cc1ccccc1 + C -> CC(=O)NCCCCc1ccccc1 + CC=O | exchange of groups with methane | 19.2 | 9.2 |
| CC(=O)NCCC(C=O)Cc1ccccc1 + C#N -> CC(=O)NCCC(Cc1ccccc1)C(O)C#N | addition of hydrogen cyanide to the carbonyl group | -57.8 | -5.0 |